Reaction thermochemistry, computed (isolated molecules, 298.15 K, ±0.6 to 1.3 kcal/mol)

{"reaction": "CC(=O)Nc1cccc(C(Br)CCN)c1 = CC(=O)Nc1cccc(C=CCN)c1 + hydrogen bromide (Br)", "heat_of_reaction_kcal_per_mol": 14.8}
{"reaction": "acetic acid (CC(=O)O) + NCC=Cc1cccc(N)c1 = CC(=O)Nc1cccc(C=CCN)c1 + water (O)", "heat_of_reaction_kcal_per_mol": -1.7}
{"reaction": "CC(=O)Nc1cccc(C(Br)C(Br)CN)c1 = CC(=O)Nc1cccc(C=CCN)c1 + bromine (BrBr)", "heat_of_reaction_kcal_per_mol": 27.3}
{"reaction": "NCC=Cc1cccc(NC(=O)CCl)c1 + hydrogen chloride (Cl) = CC(=O)Nc1cccc(C=CCN)c1 + chlorine (ClCl)", "heat_of_reaction_kcal_per_mol": 27.1}
{"reaction": "CN(C)c1nc([N+](=O)[O-])c(Cl)o1 + hydrogen chloride (Cl) = CN(C)c1nc([N+](=O)[O-])co1 + chlorine (ClCl)", "heat_of_reaction_kcal_per_mol": 23.1}
{"reaction": "CN(C)c1nc([N+](=O)[O-])c([N+](=O)[O-])o1 + water (O) = CN(C)c1nc([N+](=O)[O-])co1 + nitric acid (O[N+](=O)[O-])", "heat_of_reaction_kcal_per_mol": 16.6}
{"reaction": "CN(C)c1nc(N)co1 + 2 water (O) = CN(C)c1nc([N+](=O)[O-])co1 + 3 hydrogen ([H][H])", "heat_of_reaction_kcal_per_mol": 113.2}
{"reaction": "CN(CCl)c1nc([N+](=O)[O-])co1 + hydrogen chloride (Cl) = CN(C)c1nc([N+](=O)[O-])co1 + chlorine (ClCl)", "heat_of_reaction_kcal_per_mol": 30.6}
{"reaction": "O=C(OCS)c1ccc([N+](=O)[O-])c(-c2ccccc2)c1 + water (O) = O=C(OCS)c1cccc(-c2ccccc2)c1 + nitric acid (O[N+](=O)[O-])", "heat_of_reaction_kcal_per_mol": 24.8}
{"reaction": "O=C(OCS)c1ccc(Cl)c(-c2ccccc2)c1 + hydrogen chloride (Cl) = O=C(OCS)c1cccc(-c2ccccc2)c1 + chlorine (ClCl)", "heat_of_reaction_kcal_per_mol": 27.5}
{"reaction": "O=C(OC(S)Cl)c1cccc(-c2ccccc2)c1 + hydrogen chloride (Cl) = O=C(OCS)c1cccc(-c2ccccc2)c1 + chlorine (ClCl)", "heat_of_reaction_kcal_per_mol": 25.5}
{"reaction": "O=C(OCS)c1cc(-c2ccccc2)ccc1[N+](=O)[O-] + water (O) = O=C(OCS)c1cccc(-c2ccccc2)c1 + nitric acid (O[N+](=O)[O-])", "heat_of_reaction_kcal_per_mol": 23.7}
{"reaction": "CCc1cncnc1 + COc1c2cnccc2nc2c1cnn2CO = OCn1ncc2c(OCCc3cncnc3)c3cnccc3nc21 + methane (C)", "heat_of_reaction_kcal_per_mol": -5.2}
{"reaction": "O=[N+]([O-])c1nccc2nc3c(cnn3CO)c(OCCc3cncnc3)c12 + water (O) = OCn1ncc2c(OCCc3cncnc3)c3cnccc3nc21 + nitric acid (O[N+](=O)[O-])", "heat_of_reaction_kcal_per_mol": 27.1}
{"reaction": "O=[N+]([O-])c1ncc(CCOc2c3cnccc3nc3c2cnn3CO)cn1 + water (O) = OCn1ncc2c(OCCc3cncnc3)c3cnccc3nc21 + nitric acid (O[N+](=O)[O-])", "heat_of_reaction_kcal_per_mol": 23.0}
{"reaction": "OCn1nc(Cl)c2c(OCCc3cncnc3)c3cnccc3nc21 + hydrogen chloride (Cl) = OCn1ncc2c(OCCc3cncnc3)c3cnccc3nc21 + chlorine (ClCl)", "heat_of_reaction_kcal_per_mol": 25.1}
{"reaction": "N=Cc1ccc(N)c(Cl)c1 + hydrogen chloride (Cl) = N=Cc1ccc(N)cc1 + chlorine (ClCl)", "heat_of_reaction_kcal_per_mol": 30.4}
{"reaction": "C=N + Cc1ccc(N)cc1 = N=Cc1ccc(N)cc1 + methane (C)", "heat_of_reaction_kcal_per_mol": -12.0}
{"reaction": "N=Cc1ccc(N)cc1[N+](=O)[O-] + water (O) = N=Cc1ccc(N)cc1 + nitric acid (O[N+](=O)[O-])", "heat_of_reaction_kcal_per_mol": 26.5}
{"reaction": "N=Cc1ccc(N)c([N+](=O)[O-])c1 + water (O) = N=Cc1ccc(N)cc1 + nitric acid (O[N+](=O)[O-])", "heat_of_reaction_kcal_per_mol": 32.5}
{"reaction": "O=S(CCl)CCc1ccccc1 + hydrogen chloride (Cl) = CS(=O)CCc1ccccc1 + chlorine (ClCl)", "heat_of_reaction_kcal_per_mol": 25.3}
{"reaction": "CCS(C)=O + toluene (Cc1ccccc1) = CS(=O)CCc1ccccc1 + methane (C)", "heat_of_reaction_kcal_per_mol": -3.1}
{"reaction": "ethylbenzene (CCc1ccccc1) + dimethyl sulfoxide (CS(C)=O) = CS(=O)CCc1ccccc1 + methane (C)", "heat_of_reaction_kcal_per_mol": -4.0}
{"reaction": "CS(=O)CCc1ccccc1[N+](=O)[O-] + water (O) = CS(=O)CCc1ccccc1 + nitric acid (O[N+](=O)[O-])", "heat_of_reaction_kcal_per_mol": 29.4}
{"reaction": "CCC1CCCC(Cl)(CC)N1 + hydrogen chloride (Cl) = CCC1CCCC(CC)N1 + chlorine (ClCl)", "heat_of_reaction_kcal_per_mol": 38.3}
{"reaction": "ethane (CC) + CCC1CCCC(C)N1 = CCC1CCCC(CC)N1 + methane (C)", "heat_of_reaction_kcal_per_mol": -2.4}
{"reaction": "CCC1CCCC(CCCl)N1 + hydrogen chloride (Cl) = CCC1CCCC(CC)N1 + chlorine (ClCl)", "heat_of_reaction_kcal_per_mol": 28.4}
{"reaction": "CC(Cl)N1CCOC(F)C1 + hydrogen chloride (Cl) = CCN1CCOC(F)C1 + chlorine (ClCl)", "heat_of_reaction_kcal_per_mol": 33.9}
{"reaction": "FC1CN(CCCl)CCO1 + hydrogen chloride (Cl) = CCN1CCOC(F)C1 + chlorine (ClCl)", "heat_of_reaction_kcal_per_mol": 26.9}
{"reaction": "ethane (CC) + CN1CCOC(F)C1 = CCN1CCOC(F)C1 + methane (C)", "heat_of_reaction_kcal_per_mol": -3.6}
{"reaction": "COCc1cccnc1C(C)C = COCc1cccnc1C1CC1 + hydrogen ([H][H])", "heat_of_reaction_kcal_per_mol": 35.4}
{"reaction": "COCc1cc(Cl)cnc1C1CC1 + hydrogen chloride (Cl) = COCc1cccnc1C1CC1 + chlorine (ClCl)", "heat_of_reaction_kcal_per_mol": 28.8}
{"reaction": "COC(Cl)c1cccnc1C1CC1 + hydrogen chloride (Cl) = COCc1cccnc1C1CC1 + chlorine (ClCl)", "heat_of_reaction_kcal_per_mol": 33.2}
{"reaction": "COCc1c([N+](=O)[O-])ccnc1C1CC1 + water (O) = COCc1cccnc1C1CC1 + nitric acid (O[N+](=O)[O-])", "heat_of_reaction_kcal_per_mol": 25.2}
{"reaction": "NC(=O)C1CCCC(NC(=O)CCl)O1 + hydrogen chloride (Cl) = CC(=O)NC1CCCC(C(N)=O)O1 + chlorine (ClCl)", "heat_of_reaction_kcal_per_mol": 24.6}
{"reaction": "CC(=O)NC1CCCC(C(=O)O)O1 + ammonia (N) = CC(=O)NC1CCCC(C(N)=O)O1 + water (O)", "heat_of_reaction_kcal_per_mol": -6.3}
{"reaction": "CC(=O)NC1(Cl)CCCC(C(N)=O)O1 + hydrogen chloride (Cl) = CC(=O)NC1CCCC(C(N)=O)O1 + chlorine (ClCl)", "heat_of_reaction_kcal_per_mol": 27.5}
{"reaction": "CC(=O)NC1CCCC(C)O1 + formamide (NC=O) = CC(=O)NC1CCCC(C(N)=O)O1 + methane (C)", "heat_of_reaction_kcal_per_mol": -10.8}
{"reaction": "Nc1ncc([N+](=O)[O-])cc1C(F)(F)F + water (O) = Nc1ncccc1C(F)(F)F + nitric acid (O[N+](=O)[O-])", "heat_of_reaction_kcal_per_mol": 28.9}
{"reaction": "Nc1nccc(Cl)c1C(F)(F)F + hydrogen chloride (Cl) = Nc1ncccc1C(F)(F)F + chlorine (ClCl)", "heat_of_reaction_kcal_per_mol": 23.7}
{"reaction": "Nc1nccc([N+](=O)[O-])c1C(F)(F)F + water (O) = Nc1ncccc1C(F)(F)F + nitric acid (O[N+](=O)[O-])", "heat_of_reaction_kcal_per_mol": 19.4}
{"reaction": "Nc1nc(Cl)ccc1C(F)(F)F + hydrogen chloride (Cl) = Nc1ncccc1C(F)(F)F + chlorine (ClCl)", "heat_of_reaction_kcal_per_mol": 30.6}